**Conformers (computed, gas phase, atoms numbered as in the SMILES, hydrogens last, ±0.4 kJ/mol)**

C1CC[C@H]2O[C@H]2[C@@H]2CCC[C@@H]2C1:

{"conformer": "1", "shape": "differs in other angles", "energy_above_the_lowest_kj_per_mol": 0.00}
{"conformer": "2", "shape": "differs in other angles", "energy_above_the_lowest_kj_per_mol": 9.59}
{"conformer": "3", "shape": "differs in other angles", "energy_above_the_lowest_kj_per_mol": 18.84}

FC(F)(F)[C@H]1CC[C@H]1Cl:

{"conformer": "1", "shape": "F1-C2-C5-C6 68°", "energy_above_the_lowest_kj_per_mol": 0.00}
{"conformer": "2", "shape": "F1-C2-C5-C6 77°", "energy_above_the_lowest_kj_per_mol": 4.88}